Calculated geometry (isolated molecules, Å, at the energy minimum):

C=C[C@@H]1CSC[C@H](OC(F)(F)F)[C@H]1SC, C9H13F3OS2

Rotational constants (GHz): 0.677, 0.361, 0.263

28
C9H13F3OS2
C 2.94 0.29 -2.03
C 2.41 0.40 -0.81
C 0.97 0.71 -0.56
C 0.82 2.20 -0.21
S -0.90 2.71 -0.05
C -1.33 1.55 1.25
C -1.08 0.11 0.84
O -1.47 -0.73 1.95
C -2.64 -1.36 1.81
F -2.86 -2.08 2.90
F -2.67 -2.18 0.76
F -3.67 -0.52 1.65
C 0.40 -0.18 0.56
S 0.72 -1.94 0.27
C 0.07 -2.16 -1.40
H 3.99 0.09 -2.18
H 2.32 0.39 -2.92
H 3.05 0.28 0.06
H 0.40 0.54 -1.47
H 1.36 2.44 0.71
H 1.25 2.80 -1.01
H -0.77 1.77 2.16
H -2.39 1.69 1.46
H -1.68 -0.14 -0.04
H 0.95 0.02 1.48
H 0.66 -1.61 -2.13
H -0.98 -1.87 -1.46
H 0.14 -3.22 -1.60

C=C[C@@H]1CSC[C@@H]1C#C[C@@]12CCCC[C@H]1CCC2, C17H24S

Rotational constants (GHz): 0.562, 0.266, 0.236

42
C17H24S
C -2.47 -0.31 -3.51
C -1.57 0.11 -2.62
C -1.16 1.53 -2.45
C 0.32 1.76 -2.77
S 0.76 3.38 -2.06
C -0.76 3.49 -1.05
C -1.35 2.07 -1.01
C -0.65 1.24 -0.04
C -0.00 0.56 0.73
C 0.84 -0.25 1.62
C 0.19 -0.38 3.00
C -1.12 -1.16 2.89
C -0.93 -2.52 2.23
C -0.24 -2.42 0.87
C 1.06 -1.65 1.02
C 1.93 -1.38 -0.20
C 2.80 -0.16 0.19
C 2.27 0.31 1.57
H -2.98 0.39 -4.16
H -2.73 -1.35 -3.60
H -1.07 -0.61 -1.97
H -1.76 2.16 -3.11
H 0.93 0.99 -2.31
H 0.50 1.77 -3.84
H -0.50 3.85 -0.05
H -1.46 4.18 -1.51
H -2.41 2.12 -0.77
H 0.89 -0.91 3.65
H 0.01 0.61 3.43
H -1.83 -0.57 2.31
H -1.55 -1.29 3.88
H -1.89 -3.02 2.12
H -0.32 -3.16 2.88
H -0.88 -1.89 0.16
H -0.05 -3.41 0.46
H 1.68 -2.18 1.76
H 1.29 -1.13 -1.06
H 2.52 -2.25 -0.48
H 3.85 -0.42 0.25
H 2.70 0.64 -0.54
H 2.84 -0.14 2.38
H 2.30 1.39 1.69